Computed reaction enthalpies from bond strengths (isolated molecules, 298.15 K, bond dissociation enthalpies in kcal/mol, machine-learned potential, ±0.5 kcal/mol)

COCNCC(F)(F)F + Br -> FC(F)(F)CNCBr + CO: ΔH -2.0 kcal/mol
  broken: C-O in COCNCC(F)(F)F 83.5, Br-H in Br 87.2
  formed: C-Br in FC(F)(F)CNCBr 68.0, O-H in CO 104.7